Effects of one substituent, computed (gas phase, 298.15 K, machine-learned potential, ±2 kJ/mol)

**Bond dissociation enthalpy**

substituent	molecule	product	bond dissociation enthalpy (kJ/mol)
dihydroxyboryl	CC#CC=C=CB(O)O	CC#CC=C=[C]B(O)O + [H]	338
4-fluorophenyl	CC#CC=C=Cc1ccc(F)cc1	CC#CC=C=[C]c1ccc(F)cc1 + [H]	340
fluoromethyl	CC#CC=C=CCF	CC#CC=C=[C]CF + [H]	356
acetyl	CC#CC=C=CC(C)=O	CC#CC=C=[C]C(C)=O + [H]	362
bromo	CC#CC=C=CBr	CC#CC=C=[C]Br + [H]	373

substituent	molecule	product	bond dissociation enthalpy (kJ/mol)
bromo	CC(C)(C)c1cccc(CCBr)c1	CC(C)(C)c1cccc([CH]CBr)c1 + [H]	363
methylthio	CSCCc1cccc(C(C)(C)C)c1	CSC[CH]c1cccc(C(C)(C)C)c1 + [H]	365
carbamoyl	CC(C)(C)c1cccc(CCC(N)=O)c1	CC(C)(C)c1cccc([CH]CC(N)=O)c1 + [H]	369
vinyl	C=CCCc1cccc(C(C)(C)C)c1	C=CC[CH]c1cccc(C(C)(C)C)c1 + [H]	370
amino	CC(C)(C)c1cccc(CCN)c1	CC(C)(C)c1cccc([CH]CN)c1 + [H]	375

**Deprotonation enthalpy**

substituent	molecule	product	deprotonation enthalpy (kJ/mol)
cyano	C#CCOC(=O)NCC#N	C#CCOC(=O)[N-]CC#N	1432
fluoro	C#CCOC(=O)NCF	C#CCOC(=O)[N-]CF	1463
hydroxy	C#CCOC(=O)NCO	C#CCOC(=O)[N-]CO	1467
phenyl	C#CCOC(=O)NCc1ccccc1	C#CCOC(=O)[N-]Cc1ccccc1	1476
cyclopropyl	C#CCOC(=O)NCC1CC1	C#CCOC(=O)[N-]CC1CC1	1488